**Reaction energies, computed (gas phase, 298.15 K, ±0.8 kcal/mol)**

reaction	type	ΔH (kcal/mol)
CC(C)CNC(=O)C(CCN)C(=O)O -> CC(C)CNC(=O)CCCN + O=C=O	loss of carbon dioxide	-3.7
CC(C)CNC(=O)C(CCN)C(=O)O + C -> CC(C)C + CNC(=O)C(CCN)C(=O)O	exchange of groups with methane	7.3
CC(C)CNC(=O)C(CCN)C(=O)O + ClCl -> CC(C)CNC(=O)C(C(=O)O)C(Cl)CN + Cl	chlorination of a saturated carbon	-30.1
CC(C)CNC(=O)C(CCN)C(=O)O + CN -> CNC(=O)C(CCN)C(=O)NCC(C)C + O	condensation of the acid with methylamine	-8.0
CC(C)CNC(=O)C(CCN)C(=O)O + C -> CC(C)CNC(=O)CC(=O)O + CCCN	exchange of groups with methane	6.2
CC(C)CNC(=O)C(CCN)C(=O)O + O -> CC(C)CN + NCCC(C(=O)O)C(=O)O	hydrolysis of the C(=O)-N bond	9.1
CC(C)CNC(=O)C(CCN)C(=O)O + ClCl -> CC(CCl)CNC(=O)C(CCN)C(=O)O + Cl	chlorination of a saturated carbon	-29.6
CC(C)CNC(=O)C(CCN)C(=O)O + CO -> COC(=O)C(CCN)C(=O)NCC(C)C + O	esterification with methanol	-4.2
CC(C)CNC(=O)C(CO)C(C)(C)C + ClCl -> CC(C)C(Cl)NC(=O)C(CO)C(C)(C)C + Cl	chlorination of a saturated carbon	-31.8
CC(C)CNC(=O)C(CO)C(C)(C)C -> C=C(C(=O)NCC(C)C)C(C)(C)C + O	loss of water	8.8
CC(C)CNC(=O)C(CO)C(C)(C)C + C -> CC(C)CNC=O + CC(CO)C(C)(C)C	exchange of groups with methane	11.9
CC(C)CNC(=O)C(CO)C(C)(C)C + C -> CC + CCCNC(=O)C(CO)C(C)(C)C	exchange of groups with methane	4.4
CC(C)CNC(=O)C(CO)C(C)(C)C -> CC(C)CNC(=O)C(C=O)C(C)(C)C + [H][H]	loss of hydrogen from the alcohol	17.9
CC(C)CNC(=O)C(CO)C(C)(C)C + O -> CC(C)(C)C(CO)C(=O)O + CC(C)CN	hydrolysis of the C(=O)-N bond	8.4
CC(C)CNC(=O)C(CO)C(C)(C)C + ClCl -> CC(C)CNC(=O)C(CO)C(C)(C)CCl + Cl	chlorination of a saturated carbon	-29.4
CC(C)CNC(=O)C(Cc1ccccc1)C(=O)O -> CC(C)CNC(=O)CCc1ccccc1 + O=C=O	loss of carbon dioxide	-6.4
CC(C)CNC(=O)C(Cc1ccccc1)C(=O)O + O -> CC(C)CN + O=C(O)C(Cc1ccccc1)C(=O)O	hydrolysis of the C(=O)-N bond	11.9
CC(C)CNC(=O)C(Cc1ccccc1)C(=O)O + ClCl -> CC(CCl)CNC(=O)C(Cc1ccccc1)C(=O)O + Cl	chlorination of a saturated carbon	-27.6
CC(C)CNC(=O)C(Cc1ccccc1)C(=O)O + O[N+](=O)[O-] -> CC(C)CNC(=O)C(Cc1cccc([N+](=O)[O-])c1)C(=O)O + O	nitration of the aromatic ring with nitric acid	-28.3
CC(C)CNC(=O)C(Cc1ccccc1)C(=O)O + CN -> CNC(=O)C(Cc1ccccc1)C(=O)NCC(C)C + O	condensation of the acid with methylamine	-8.4
CC(C)CNC(=O)C(Cc1ccccc1)C(=O)O + C -> CC(C)CNC(=O)C(C)C(=O)O + Cc1ccccc1	exchange of groups with methane	4.8
CC(C)CNC(=O)C(Cc1ccccc1)C(=O)O + CO -> COC(=O)C(Cc1ccccc1)C(=O)NCC(C)C + O	esterification with methanol	-4.0
CC(C)CNC(=O)C(Cc1ccccc1)C(=O)O + ClCl -> CC(C)CNC(=O)C(Cc1cccc(Cl)c1)C(=O)O + Cl	chlorination of the aromatic ring	-27.6
CC(C)CNC(=O)C(S)CO -> CC(C)CNC(=O)C(S)C=O + [H][H]	loss of hydrogen from the alcohol	20.5
CC(C)CNC(=O)C(S)CO + C -> CC + CCCNC(=O)C(S)CO	exchange of groups with methane	4.8
CC(C)CNC(=O)C(S)CO + ClCl -> CC(CCl)CNC(=O)C(S)CO + Cl	chlorination of a saturated carbon	-27.9
CC(C)CNC(=O)C(S)CO + O -> CC(C)CN + O=C(O)C(S)CO	hydrolysis of the C(=O)-N bond	10.2
CC(C)CNC(=O)C(S)CO + ClCl -> CC(C)(Cl)CNC(=O)C(S)CO + Cl	chlorination of a saturated carbon	-34.1
CC(C)CNC(=O)C(S)CO + C -> CC(C)CNC=O + CC(S)CO	exchange of groups with methane	9.8
CC(C)CNC(=O)C(S)CO -> C=C(S)C(=O)NCC(C)C + O	loss of water	10.3